## Calculated bond dissociation enthalpies (isolated molecules, 298.15 K, from a machine-learned potential, ±3 kJ/mol)

### CC(C)C1CCCCC1Cc1ccccc1

bond: radicals formed | bond dissociation enthalpy (kJ/mol)
C-H: CC(C)C1CCCCC1Cc1cc[c]cc1 + hydrogen atom, [H] | 472.1
C-H: CC(C)C1CCCCC1Cc1[c]cccc1 + hydrogen atom, [H] | 470.6
C-H: CC(C)C1CCCCC1Cc1c[c]ccc1 + hydrogen atom, [H] | 470.0
C-C: [CH2]C1CCCCC1C(C)C + phenyl radical, [c]1ccccc1 | 430.0
C-H: [CH2]C(C)C1CCCCC1Cc1ccccc1 + hydrogen atom, [H] | 425.5
C-H: CC(C)C1CCC[CH]C1Cc1ccccc1 + hydrogen atom, [H] | 415.1
C-H: CC(C)C1C[CH]CCC1Cc1ccccc1 + hydrogen atom, [H] | 414.0
C-H: CC(C)C1CC[CH]CC1Cc1ccccc1 + hydrogen atom, [H] | 413.8
C-H: CC(C)C1[CH]CCCC1Cc1ccccc1 + hydrogen atom, [H] | 411.7
C-H: CC(C)C1CCCC[C]1Cc1ccccc1 + hydrogen atom, [H] | 408.0
C-H: CC(C)[C]1CCCCC1Cc1ccccc1 + hydrogen atom, [H] | 407.5
C-H: C[C](C)C1CCCCC1Cc1ccccc1 + hydrogen atom, [H] | 395.8
C-H: CC(C)C1CCCCC1[CH]c1ccccc1 + hydrogen atom, [H] | 364.0
C-C: methyl radical, [CH3] + C[CH]C1CCCCC1Cc1ccccc1 | 361.0
C-C: isopropyl radical, C[CH]C + [CH]1CCCCC1Cc1ccccc1 | 352.8
C-C: CC(C)C1[CH]CCCC1 + benzyl radical, [CH2]c1ccccc1 | 316.7

### CCC1CCOC1

C-H: [CH2]CC1CCOC1 + hydrogen atom, [H] | 424.1
C-H: C[CH]C1CCOC1 + hydrogen atom, [H] | 412.8
C-H: CCC1[CH]COC1 + hydrogen atom, [H] | 410.5
C-H: CC[C]1CCOC1 + hydrogen atom, [H] | 403.7
C-H: CCC1[CH]OCC1 + hydrogen atom, [H] | 390.4
C-H: CCC1C[CH]OC1 + hydrogen atom, [H] | 390.0
C-C: methyl radical, [CH3] + [CH2]C1CCOC1 | 373.1
C-C: ethyl radical, [CH2]C + [CH]1CCOC1 | 362.3

### CC(C)c1cc2cccc(C(C)(C)C)c2[nH]1

C-H: CC(C)c1[c]c2cccc(C(C)(C)C)c2[nH]1 + hydrogen atom, [H] | 500.0
C-H: CC(C)c1cc2[c]ccc(C(C)(C)C)c2[nH]1 + hydrogen atom, [H] | 473.5
C-H: CC(C)c1cc2c[c]cc(C(C)(C)C)c2[nH]1 + hydrogen atom, [H] | 471.7
C-H: CC(C)c1cc2cc[c]c(C(C)(C)C)c2[nH]1 + hydrogen atom, [H] | 465.2
C-C: isopropyl radical, C[CH]C + CC(C)(C)c1cccc2c[c][nH]c12 | 455.9
C-H: [CH2]C(C)c1cc2cccc(C(C)(C)C)c2[nH]1 + hydrogen atom, [H] | 425.0
C-H: [CH2]C(C)(C)c1cccc2cc(C(C)C)[nH]c12 + hydrogen atom, [H] | 419.1
C-C: CC(C)c1cc2ccc[c]c2[nH]1 + tert-butyl radical, C[C](C)C | 411.5
N-H: CC(C)C1=Cc2cccc(C(C)(C)C)c2[N]1 + hydrogen atom, [H] | 373.9
C-H: C[C](C)c1cc2cccc(C(C)(C)C)c2[nH]1 + hydrogen atom, [H] | 349.5
C-C: C[C](C)c1cccc2cc(C(C)C)[nH]c12 + methyl radical, [CH3] | 316.3
C-C: methyl radical, [CH3] + C[CH]c1cc2cccc(C(C)(C)C)c2[nH]1 | 311.6